Bonds broken and formed, calculated (isolated molecules, 298.15 K, bond dissociation enthalpies in kJ/mol, ±2 kJ/mol)

C=C(OC)c1cn[nH]n1 + chloromethane, CCl -> C=C(C)OC + Clc1cn[nH]n1; broken C-C in C=C(OC)c1cn[nH]n1 517, C-Cl in chloromethane, CCl 350; formed C-C in C=C(C)OC 431, C-Cl in Clc1cn[nH]n1 420; ΔH 867 - 851 = 16 kJ/mol

C=C(OC)c1ncn[nH]1 + water, O -> methyl hydroperoxide, COO + C=Cc1ncn[nH]1; broken O-C in C=C(OC)c1ncn[nH]1 419, O-H in water, O 496; formed O-O in methyl hydroperoxide, COO 184, C-H in C=Cc1ncn[nH]1 452; ΔH 915 - 636 = 279 kJ/mol